Conformers (computed, gas phase, atoms numbered as in the SMILES, hydrogens last, ±0.4 kJ/mol)

CC(=O)O[C@@H](O)/C=C\C(=O)P(C)C

conformer,shape,relative energy (kJ/mol)
1,C1-C2-O4-C5 174°; C2-O4-C5-O6 70°; O4-C5-O6-H18 -72°; O4-C5-C7-C8 88°; C7-C8-C9-O10 -19°; hydrogen bond O6-H···O3 2.18 Å,0.00
2,C1-C2-O4-C5 173°; C2-O4-C5-O6 71°; O4-C5-O6-H18 -72°; O4-C5-C7-C8 67°; C7-C8-C9-O10 15°; hydrogen bond O6-H···O3 2.18 Å,0.82
3,C1-C2-O4-C5 172°; C2-O4-C5-O6 72°; O4-C5-O6-H18 -72°; O4-C5-C7-C8 73°; C7-C8-C9-O10 5°; hydrogen bond O6-H···O3 2.20 Å,0.88
4,C1-C2-O4-C5 174°; C2-O4-C5-O6 71°; O4-C5-O6-H18 -73°; O4-C5-C7-C8 74°; C7-C8-C9-O10 4°; hydrogen bond O6-H···O3 2.20 Å,0.91

CS[C@@H]1SCO[C@@]2(C)[C@@H]([C@@H](C#N)c3cc([N+](=O)[O-])on3)OCC[C@@H]12

conformer,shape,relative energy (kJ/mol)
1,C1-S2-C3-S4 -66°; C7-C9-C10-C11 77°; C9-C10-C13-C14 -74°; C14-C15-N16-O17 180°; S2 on C3 axial; C8 on C7 axial; C9 on C7 equatorial; C23 on C24 axial; O6 on C7 axial; C8 on C7 equatorial; C10 on C9 equatorial; C3 on C24 equatorial,0.00
2,C1-S2-C3-S4 178°; C7-C9-C10-C11 -77°; C9-C10-C13-C14 61°; C14-C15-N16-O17 1°; S2 on C3 axial; C8 on C7 axial; C9 on C7 equatorial; C23 on C24 axial; O6 on C7 axial; C8 on C7 equatorial; C10 on C9 equatorial; C3 on C24 equatorial,12.23
3,C1-S2-C3-S4 -66°; C7-C9-C10-C11 162°; C9-C10-C13-C14 139°; C14-C15-N16-O17 -1°; S2 on C3 axial; C8 on C7 axial; C9 on C7 equatorial; C23 on C24 axial; O6 on C7 axial; C8 on C7 equatorial; C10 on C9 equatorial; C3 on C24 equatorial,12.83

CS[C@@H]1SCO[C@@]2(C)[C@@H]1CCO[C@H]2[C@H](C#N)c1cc([N+](=O)[O-])on1

conformer,shape,relative energy (kJ/mol)
1,C1-S2-C3-S4 -76°; O12-C13-C14-C15 -50°; C13-C14-C17-C18 64°; C18-C19-N20-O21 -2°; S2 on C3 equatorial; C8 on C7 axial; C13 on C7 equatorial; C10 on C9 axial; O6 on C7 axial; C8 on C7 equatorial; C3 on C9 equatorial; C14 on C13 equatorial,0.00
2,C1-S2-C3-S4 -160°; O12-C13-C14-C15 -158°; C13-C14-C17-C18 -62°; C18-C19-N20-O21 177°; S2 on C3 equatorial; C8 on C7 axial; C13 on C7 equatorial; C10 on C9 axial; O6 on C7 axial; C8 on C7 equatorial; C3 on C9 equatorial; C14 on C13 equatorial,1.97
3,C1-S2-C3-S4 -75°; O12-C13-C14-C15 -162°; C13-C14-C17-C18 90°; C18-C19-N20-O21 179°; S2 on C3 equatorial; C8 on C7 axial; C13 on C7 equatorial; C10 on C9 axial; O6 on C7 axial; C8 on C7 equatorial; C3 on C9 equatorial; C14 on C13 equatorial,2.68
4,C1-S2-C3-S4 38°; O12-C13-C14-C15 -158°; C13-C14-C17-C18 -63°; C18-C19-N20-O21 178°; S2 on C3 equatorial; C8 on C7 axial; C13 on C7 equatorial; C10 on C9 axial; O6 on C7 axial; C8 on C7 equatorial; C3 on C9 equatorial; C14 on C13 equatorial,3.14
5,C1-S2-C3-S4 -158°; O12-C13-C14-C15 -159°; C13-C14-C17-C18 90°; C18-C19-N20-O21 -2°; S2 on C3 equatorial; C8 on C7 axial; C13 on C7 equatorial; C10 on C9 axial; O6 on C7 axial; C8 on C7 equatorial; C3 on C9 equatorial; C14 on C13 equatorial,11.46

CS[C@@H]1SCO[C@@]2(C)[C@H]1CCO[C@H]2[C@H](C#N)c1cc([N+](=O)[O-])on1

conformer,shape,relative energy (kJ/mol)
1,C1-S2-C3-S4 60°; O12-C13-C14-C15 77°; C13-C14-C17-C18 75°; C18-C19-N20-O21 0°,0.00
2,C1-S2-C3-S4 -69°; O12-C13-C14-C15 -142°; C13-C14-C17-C18 91°; C18-C19-N20-O21 -178°; S2 on C3 equatorial; C8 on C7 axial; C13 on C7 equatorial; C10 on C9 equatorial; O6 on C7 equatorial; C8 on C7 axial; C3 on C9 equatorial; C14 on C13 axial,3.17
3,C1-S2-C3-S4 72°; O12-C13-C14-C15 61°; C13-C14-C17-C18 79°; C18-C19-N20-O21 179°,3.31
4,C1-S2-C3-S4 59°; O12-C13-C14-C15 -46°; C13-C14-C17-C18 59°; C18-C19-N20-O21 -179°,6.32
5,C1-S2-C3-S4 70°; O12-C13-C14-C15 -159°; C13-C14-C17-C18 109°; C18-C19-N20-O21 5°,8.17

CC(=O)NCOC(=O)/C=C/O

conformer,shape,relative energy (kJ/mol)
1,C1-C2-N4-C5 -173°; C2-N4-C5-O6 91°; N4-C5-O6-C7 68°; C5-O6-C7-O8 -2°; O6-C7-C9-C10 -179°,0.00
2,C1-C2-N4-C5 -176°; C2-N4-C5-O6 90°; N4-C5-O6-C7 69°; C5-O6-C7-O8 -1°; O6-C7-C9-C10 2°,1.30
3,C1-C2-N4-C5 -174°; C2-N4-C5-O6 93°; N4-C5-O6-C7 69°; C5-O6-C7-O8 -2°; O6-C7-C9-C10 -180°,3.75
4,C1-C2-N4-C5 -173°; C2-N4-C5-O6 88°; N4-C5-O6-C7 69°; C5-O6-C7-O8 0°; O6-C7-C9-C10 3°,4.46
5,C1-C2-N4-C5 -173°; C2-N4-C5-O6 87°; N4-C5-O6-C7 177°; C5-O6-C7-O8 -2°; O6-C7-C9-C10 179°,12.99

OB(O)NC(=S)Nc1ccc(F)cc1

conformer,shape,relative energy (kJ/mol)
1,H15-O1-B2-O3 -1°; O1-B2-O3-H16 179°; O1-B2-N4-C5 180°; B2-N4-C5-S6 2°; N4-C5-N7-C8 2°,0.00
2,H15-O1-B2-O3 0°; O1-B2-O3-H16 -180°; O1-B2-N4-C5 0°; B2-N4-C5-S6 -177°; N4-C5-N7-C8 -177°; hydrogen bond N7-H···O1 1.90 Å,21.35
3,H15-O1-B2-O3 -180°; O1-B2-O3-H16 179°; O1-B2-N4-C5 180°; B2-N4-C5-S6 3°; N4-C5-N7-C8 2°,21.57